# Conformers, computed (gas phase, atoms numbered as in the SMILES, hydrogens last, ±0.1 kcal/mol)

## NC[C@H]1C[C@]23[C@@H](CC[C@H]2[C@@H](Br)[C@H]3[N+](=O)[O-])CN1

conformer: shape | relative energy (kcal/mol)
1: H18-N1-C2-C3 176°; N1-C2-C3-C4 -69°; C10-C12-N13-O14 -48° | 0.00
2: H18-N1-C2-C3 -65°; N1-C2-C3-C4 -67°; C10-C12-N13-O14 -57°; C2 on C3 equatorial; C9 on C5 equatorial; C12 on C5 axial; C7 on C6 axial | 0.03
3: H18-N1-C2-C3 57°; N1-C2-C3-C4 173°; C10-C12-N13-O14 133° | 0.32
4: H18-N1-C2-C3 -68°; N1-C2-C3-C4 177°; C10-C12-N13-O14 -65°; hydrogen bond N17-H···O15 2.18 Å | 0.47
5: H18-N1-C2-C3 67°; N1-C2-C3-C4 58°; C10-C12-N13-O14 -168°; C2 on C3 axial; C9 on C5 axial; C12 on C5 equatorial; C7 on C6 equatorial | 0.97

## NC[C@H]1C[C@@]23[C@H](CC[C@H]2[C@H](Br)[C@H]3[N+](=O)[O-])CN1

1: H18-N1-C2-C3 169°; N1-C2-C3-C4 177°; C10-C12-N13-O14 -161°; C2 on C3 axial; C9 on C5 equatorial; C12 on C5 axial; C7 on C6 axial | 0.00
2: H18-N1-C2-C3 54°; N1-C2-C3-C4 172°; C10-C12-N13-O14 22°; C2 on C3 axial; C9 on C5 equatorial; C12 on C5 axial; C7 on C6 axial | 1.57
3: H18-N1-C2-C3 165°; N1-C2-C3-C4 71°; C10-C12-N13-O14 18°; C2 on C3 axial; C9 on C5 equatorial; C12 on C5 axial; C7 on C6 axial; hydrogen bond N1-H···O14 2.25 Å | 1.65
4: H18-N1-C2-C3 87°; N1-C2-C3-C4 60°; C10-C12-N13-O14 6°; C2 on C3 axial; C9 on C5 equatorial; C12 on C5 axial; C7 on C6 axial | 2.25
5: H18-N1-C2-C3 -80°; N1-C2-C3-C4 175°; C10-C12-N13-O14 -160° | 3.79

## NC[C@H]1C[C@H]2[C@H](F)[C@H]3S[C@@H]3[C@H](C(F)F)[C@H]2C[C@H]1N

1: H19-N1-C2-C3 167°; N1-C2-C3-C4 53°; C10-C11-C12-F13 -176°; C16-C17-N18-H36 -61°; C2 on C3 axial; C6 on C5 axial; C11 on C15 equatorial; N18 on C17 equatorial; C4 on C5 equatorial; F7 on C6 equatorial; S9 on C8 equatorial; S9 on C10 equatorial; C12 on C11 axial; C16 on C15 axial | 0.00
2: H19-N1-C2-C3 -75°; N1-C2-C3-C4 -87°; C10-C11-C12-F13 68°; C16-C17-N18-H36 -176°; C2 on C3 axial; C6 on C5 axial; C11 on C15 equatorial; N18 on C17 equatorial; C4 on C5 equatorial; F7 on C6 equatorial; S9 on C8 equatorial; S9 on C10 equatorial; C12 on C11 axial; C16 on C15 axial | 0.18
3: H19-N1-C2-C3 -54°; N1-C2-C3-C4 167°; C10-C11-C12-F13 67°; C16-C17-N18-H36 -47°; C2 on C3 axial; C6 on C5 axial; C11 on C15 equatorial; N18 on C17 equatorial; C4 on C5 equatorial; F7 on C6 equatorial; S9 on C8 equatorial; S9 on C10 equatorial; C12 on C11 axial; C16 on C15 axial; hydrogen bond N18-H···N1 2.17 Å | 0.69
4: H19-N1-C2-C3 -74°; N1-C2-C3-C4 51°; C10-C11-C12-F13 67°; C16-C17-N18-H36 -64°; C2 on C3 axial; C6 on C5 axial; C11 on C15 equatorial; N18 on C17 equatorial; C4 on C5 equatorial; F7 on C6 equatorial; S9 on C8 equatorial; S9 on C10 equatorial; C12 on C11 axial; C16 on C15 axial | 0.79
5: H19-N1-C2-C3 175°; N1-C2-C3-C4 49°; C10-C11-C12-F13 67°; C16-C17-N18-H36 -65°; C2 on C3 axial; C6 on C5 axial; C11 on C15 equatorial; N18 on C17 equatorial; C4 on C5 equatorial; F7 on C6 equatorial; S9 on C8 equatorial; S9 on C10 equatorial; C12 on C11 axial; C16 on C15 axial | 1.72

## NC[C@H]1C[C@H]2[C@H](F)[C@H]3S[C@@H]3[C@@H](C(F)F)[C@@H]2C[C@@H]1N

1: H19-N1-C2-C3 -82°; N1-C2-C3-C4 -72°; C10-C11-C12-F13 68°; C16-C17-N18-H36 -64°; C2 on C3 equatorial; C6 on C5 equatorial; C11 on C15 equatorial; N18 on C17 equatorial; C4 on C5 equatorial; F7 on C6 equatorial; S9 on C8 equatorial; S9 on C10 equatorial; C12 on C11 equatorial; C16 on C15 equatorial | 0.00
2: H19-N1-C2-C3 -67°; N1-C2-C3-C4 169°; C10-C11-C12-F13 -64°; C16-C17-N18-H36 -169°; C2 on C3 equatorial; C6 on C5 equatorial; C11 on C15 equatorial; N18 on C17 equatorial; C4 on C5 equatorial; F7 on C6 equatorial; S9 on C8 equatorial; S9 on C10 equatorial; C12 on C11 equatorial; C16 on C15 equatorial; hydrogen bond N18-H···N1 2.18 Å | 0.65
3: H19-N1-C2-C3 -76°; N1-C2-C3-C4 63°; C10-C11-C12-F13 55°; C16-C17-N18-H36 58°; C2 on C3 equatorial; C6 on C5 equatorial; C11 on C15 equatorial; N18 on C17 equatorial; C4 on C5 equatorial; F7 on C6 equatorial; S9 on C8 equatorial; S9 on C10 equatorial; C12 on C11 equatorial; C16 on C15 equatorial | 1.16
4: H19-N1-C2-C3 55°; N1-C2-C3-C4 -72°; C10-C11-C12-F13 -62°; C16-C17-N18-H36 -65°; C2 on C3 equatorial; C6 on C5 equatorial; C11 on C15 equatorial; N18 on C17 equatorial; C4 on C5 equatorial; F7 on C6 equatorial; S9 on C8 equatorial; S9 on C10 equatorial; C12 on C11 equatorial; C16 on C15 equatorial | 1.31
5: H19-N1-C2-C3 -77°; N1-C2-C3-C4 -65°; C10-C11-C12-F13 -64°; C16-C17-N18-H36 175°; C2 on C3 equatorial; C6 on C5 equatorial; C11 on C15 equatorial; N18 on C17 equatorial; C4 on C5 equatorial; F7 on C6 equatorial; S9 on C8 equatorial; S9 on C10 equatorial; C12 on C11 equatorial; C16 on C15 equatorial | 1.42

## NC[C@H]1C[C@H]2[C@@H]1NCN[C@@]2(Cl)[N+](=O)[O-]

1: H15-N1-C2-C3 -66°; N1-C2-C3-C4 -168°; N9-C10-N12-O13 -34° | 0.00
2: H15-N1-C2-C3 59°; N1-C2-C3-C4 72°; N9-C10-N12-O13 -34° | 0.19
3: H15-N1-C2-C3 -166°; N1-C2-C3-C4 -50°; N9-C10-N12-O13 147° | 0.35
4: H15-N1-C2-C3 60°; N1-C2-C3-C4 -50°; N9-C10-N12-O13 -33° | 1.36
5: H15-N1-C2-C3 54°; N1-C2-C3-C4 -178°; N9-C10-N12-O13 -30° | 1.64

## NC[C@H]1C[C@@H]2[C@H]1NCN[C@@]2(Cl)[N+](=O)[O-]

1: H15-N1-C2-C3 68°; N1-C2-C3-C4 -168°; N9-C10-N12-O13 156° | 0.00
2: H15-N1-C2-C3 -61°; N1-C2-C3-C4 -166°; N9-C10-N12-O13 -25° | 0.34
3: H15-N1-C2-C3 147°; N1-C2-C3-C4 -54°; N9-C10-N12-O13 157°; hydrogen bond N7-H···N1 2.14 Å | 0.54
4: H15-N1-C2-C3 -66°; N1-C2-C3-C4 -161°; N9-C10-N12-O13 -27° | 1.21
5: H15-N1-C2-C3 -64°; N1-C2-C3-C4 69°; N9-C10-N12-O13 -26° | 1.52